**Binding of pairs of molecules (calculated, isolated molecules, best geometry found, against the relaxed molecules far apart, ±0.004 eV)**

pair	energy gained on contact (eV)	closest contact
CC(=S)OCBr with 2-pyridone, O=c1cccc[nH]1	0.273	H···O 2.13 Å